Geometry and vibrations, calculated (isolated molecules, Å, at the energy minimum):

**CC(=O)O[C@@H]1CCC(=O)[C@H](S)C1, C8H12O3S**

24
CC(=O)O[C@@H]1CCC(=O)[C@H](S)C1 C8H12O3S
H -2.4449 1.1625 1.6525
H -0.7324 1.6749 -0.0934
H 0.2196 -1.3990 2.2368
S 1.9248 -0.2100 3.4167
C 0.6887 -0.2644 -3.8779
C -1.1112 0.6548 0.0028
H -2.1081 -0.5633 1.4739
H 1.7122 -0.6299 -3.8351
O -1.0271 -1.2464 -2.5045
H -1.8951 0.5120 -0.7383
O 0.6228 -0.0567 -1.5415
O -0.6490 1.2906 3.3945
C 0.0320 -0.3088 -0.2554
H 1.5359 0.8830 0.7034
H -0.3423 -1.3343 -0.2470
H 1.2531 0.6842 4.1559
H 0.7289 0.8152 -4.0060
H 1.9568 -0.8177 0.5551
C -0.0204 -0.5929 -2.5993
C -1.6721 0.4376 1.4104
H 0.1610 -0.7200 -4.7076
C -0.5806 0.5382 2.4512
C 1.1377 -0.1314 0.7668
C 0.6099 -0.3782 2.1859

Frequencies (harmonic, cm-1): 42, 53, 61, 89, 96, 156, 194, 231, 254, 273, 318, 335, 375, 445, 482, 515, 556, 611, 665, 708, 721, 827, 845, 898, 910, 937, 975, 1010, 1012, 1072, 1073, 1078, 1102, 1114, 1148, 1175, 1246, 1252, 1278, 1282, 1323, 1345, 1345, 1361, 1392, 1407, 1422, 1479, 1480, 1488, 1496, 1513, 1776, 1798, 2681, 3028, 3038, 3046, 3052, 3065, 3068, 3109, 3118, 3129, 3143, 3183
Zero-point energy: 121.1 kcal/mol
Entropy at 298.15 K (vibrations below 60 cm^-1 counted as 60): 473.1 J/(mol K)
Rotational constants (GHz): 1.715, 0.409, 0.353

**CC(=O)O[C@@H]1CCC(=O)[C@@H](c2ccccc2)C1, C14H16O3**

33
CC(=O)O[C@@H]1CCC(=O)[C@@H](c2ccccc2)C1 C14H16O3
H -0.0203 0.3682 -1.1998
C -0.9406 -1.5463 -1.5244
C -0.2148 -2.2748 0.7588
H 0.0955 -3.3995 -1.0170
H 1.0799 -1.9351 -0.8812
C 2.6205 1.5438 1.1855
C 3.5967 0.8016 1.8365
C -1.3381 -0.0682 0.4574
H 2.8486 2.5321 0.8121
C -0.3605 -0.8675 1.3256
H -1.3903 0.9651 0.7977
C 1.0231 -0.2490 1.4755
H -0.7876 -0.9872 2.3224
H 1.7728 -1.9723 2.5148
H -3.1239 1.9826 -3.5516
H -1.9345 -1.9867 -1.4180
C 1.3402 1.0244 1.0043
H -3.9167 2.4404 -2.0508
C -1.8781 1.9117 -1.8179
H -2.3359 -0.5003 0.5667
C -0.9776 -0.1199 -1.0195
H 4.0356 -1.0536 2.8283
C 2.0108 -0.9862 2.1359
H 4.5892 1.2069 1.9725
H -0.6868 -1.5592 -2.5836
H -2.7693 3.5657 -2.8027
C -2.9902 2.5210 -2.6172
O -1.0047 2.5266 -1.2586
C 0.0819 -2.3536 -0.7212
O -0.3321 -3.2608 1.4524
C 3.2864 -0.4678 2.3148
H 0.6031 1.6271 0.4911
O -1.9825 0.5708 -1.7886

Frequencies (harmonic, cm-1): 39, 48, 53, 74, 85, 93, 105, 157, 212, 237, 260, 298, 338, 356, 402, 415, 454, 460, 493, 522, 537, 610, 625, 644, 676, 716, 728, 752, 775, 804, 855, 872, 906, 936, 947, 971, 992, 1001, 1011, 1017, 1018, 1043, 1054, 1073, 1081, 1094, 1109, 1141, 1149, 1175, 1206, 1215, 1217, 1268, 1274, 1278, 1290, 1320, 1328, 1336, 1359, 1363, 1374, 1403, 1411, 1423, 1476, 1481, 1482, 1488, 1499, 1516, 1537, 1630, 1651, 1770, 1790, 3036, 3040, 3046, 3065, 3066, 3087, 3104, 3109, 3127, 3142, 3173, 3182, 3183, 3191, 3198, 3208
Zero-point energy: 172.6 kcal/mol
Entropy at 298.15 K (vibrations below 60 cm^-1 counted as 60): 525.7 J/(mol K)
Rotational constants (GHz): 0.697, 0.345, 0.253

**CC(C)(C)[C@@H]1C[C@H](C#N)CCC1=O, C11H17NO**

30
CC(C)(C)[C@@H]1C[C@H](C#N)CCC1=O C11H17NO
H -0.7237 -0.0208 1.6387
H 0.2887 2.0201 1.5889
C 0.7182 -2.4593 -0.0855
H -1.4333 2.3905 -0.1964
C 0.5302 1.4676 -0.5053
C -1.0643 -0.2362 0.6238
C 1.1750 -1.0151 -0.0487
H -1.1109 1.9140 -1.8696
H 1.2480 1.1813 -2.5349
H 2.5122 1.0338 -1.3033
H 1.8748 2.6216 -1.7367
H 1.9197 1.4709 1.1683
H 0.3904 -2.6965 -1.1014
C -1.5693 -1.6831 0.5717
C 0.0808 -0.0048 -0.3798
C 1.0573 2.0305 0.8152
C -2.6891 -1.8631 1.4990
H -1.8899 0.4385 0.4090
C 1.6122 1.5743 -1.5830
H 1.5649 -3.0939 0.1645
H -0.3213 3.3303 -1.1771
H -1.9491 -1.8866 -0.4340
H -0.1045 -2.5068 1.9088
H -0.3028 -0.3053 -1.3650
C -0.6603 2.3170 -0.9603
O 2.3062 -0.7234 0.2691
H 1.3565 3.0695 0.6703
C -0.4438 -2.6717 0.8844
H -0.8102 -3.6953 0.8243
N -3.5627 -1.9980 2.2448

Frequencies (harmonic, cm-1): 48, 86, 106, 116, 165, 200, 230, 240, 258, 272, 291, 301, 325, 358, 386, 402, 435, 441, 491, 528, 568, 598, 719, 753, 791, 842, 884, 916, 950, 954, 963, 970, 996, 1020, 1037, 1064, 1078, 1095, 1116, 1133, 1166, 1228, 1235, 1261, 1282, 1286, 1313, 1318, 1339, 1353, 1363, 1388, 1397, 1402, 1406, 1431, 1481, 1486, 1493, 1497, 1503, 1510, 1513, 1521, 1533, 1773, 2291, 2980, 3026, 3029, 3030, 3036, 3036, 3051, 3056, 3094, 3100, 3102, 3108, 3111, 3124, 3127, 3143, 3147
Zero-point energy: 164.7 kcal/mol
Entropy at 298.15 K (vibrations below 60 cm^-1 counted as 60): 472.8 J/(mol K)
Rotational constants (GHz): 1.238, 0.556, 0.438

**CC(C)(C)[C@@H]1C[C@@H](C2CC2)CCC1=O, C13H22O**

36
CC(C)(C)[C@@H]1C[C@@H](C2CC2)CCC1=O C13H22O
C -0.1793 0.6768 -0.7167
H 2.4064 1.7109 -1.0947
H 0.1562 1.7095 -0.8413
O 1.2303 1.3149 2.3285
H -2.1833 1.2686 -1.1460
H 3.3333 -1.2519 -1.4682
H 1.8978 -0.5042 -2.1535
H -4.3007 -1.6227 -0.2741
H -1.8919 -1.4231 0.2854
C 2.8671 1.1772 -0.2626
C 2.9016 -0.9107 1.1144
C 0.6873 -0.0026 0.3648
C -3.7293 -0.8529 -0.7694
C -1.9085 1.3535 0.9720
H -4.2780 0.0528 -0.9851
C 2.2858 -1.0177 -1.2749
C 0.3991 0.7229 1.6730
C -2.2743 -0.7070 -0.4305
H 2.9006 -0.3412 2.0398
H -1.1564 1.2538 3.0171
H 3.9373 -1.0973 0.8271
H -2.5299 -0.6536 -2.6292
H -2.5376 -2.3344 -1.9301
H -1.3752 -0.3181 2.2341
H 2.8365 1.8106 0.6202
C -2.6759 -1.2779 -1.7590
H -1.6420 2.4104 0.8949
H 2.4295 -1.8786 1.2982
C -1.0592 0.7160 2.0765
H 0.2890 -1.0166 0.4993
H -0.0331 0.1719 -1.6712
C -1.6729 0.6776 -0.3782
H 1.7461 -1.9606 -1.1631
H -2.9654 1.3042 1.2380
C 2.1774 -0.1635 -0.0084
H 3.9115 1.0030 -0.5267

Frequencies (harmonic, cm-1): 46, 54, 88, 107, 154, 194, 197, 234, 240, 257, 267, 290, 296, 324, 347, 361, 402, 414, 443, 485, 508, 592, 617, 705, 747, 773, 799, 831, 838, 871, 889, 920, 945, 949, 952, 961, 975, 980, 999, 1037, 1048, 1053, 1066, 1075, 1083, 1099, 1132, 1139, 1162, 1176, 1202, 1218, 1230, 1250, 1255, 1283, 1287, 1311, 1322, 1340, 1352, 1357, 1377, 1393, 1399, 1403, 1428, 1445, 1474, 1484, 1485, 1490, 1495, 1501, 1503, 1512, 1518, 1519, 1533, 1764, 2996, 3013, 3023, 3026, 3032, 3034, 3040, 3043, 3084, 3090, 3094, 3097, 3101, 3115, 3120, 3138, 3142, 3143, 3144, 3157, 3225, 3238
Zero-point energy: 204.9 kcal/mol
Entropy at 298.15 K (vibrations below 60 cm^-1 counted as 60): 496.1 J/(mol K)
Rotational constants (GHz): 1.072, 0.484, 0.387